Calculated electron affinities of radicals (isolated molecules, 298.15 K, machine-learned potential, ±0.4 kcal/mol):

{"radical": "[NH]CC1CCOC1", "anion": "[NH-]CC1CCOC1", "electron_affinity_kcal_per_mol": 21.3}